Distorted molecules, calculated positions (Å), displacements from the relaxed shape (Å), forces (eV/Å, ±0.009) and work on the way back, half of force times distance (eV). Atoms in the order of the SMILES, hydrogens last

**C[C@H](CC[N+](=O)[O-])O[N+](=O)[O-]**

atom  x (Å)   y (Å)   z (Å)   dx (Å)  dy (Å)  dz (Å)  Fx (eV/Å)  Fy (eV/Å)  Fz (eV/Å)  work (eV)
C1    -0.936  -1.678  -0.930  -0.007  0.000   -0.034  -1.053     0.088      2.732      0.043
C2    -0.434  -0.393  -0.279  -0.036  0.023   -0.024  1.873      -2.290     1.438      0.077
C3    1.074   -0.478  0.031   -0.011  0.028   -0.020  0.553      -1.701     0.365      0.031
C4    1.680   0.775   0.651   0.019   0.004   0.014   -0.892     -0.507     -0.416     0.012
N5    1.548   1.859   -0.321  0.021   -0.019  0.038   -0.592     2.780      -2.295     0.076
O6    2.127   1.775   -1.431  -0.008  0.027   -0.020  -0.567     -0.431     1.908      0.023
O7    0.805   2.835   -0.047  0.001   0.017   0.025   1.062      -1.718     0.075      0.013
O8    -0.980  -0.190  1.048   0.022   0.021   0.000   -0.296     -0.131     -0.379     0.005
N9    -2.287  0.317   1.038   0.010   -0.021  0.024   0.031      1.022      -1.737     0.031
O10   -2.760  0.466   2.106   0.016   0.018   0.000   -0.353     -0.263     1.475      0.005
O11   -2.753  0.638   -0.039  0.003   0.009   0.021   0.239      -0.484     0.244      -0.001
H12   -0.688  -2.532  -0.239  0.016   0.009   0.031   -0.309     0.720      -0.838     0.012
H13   -0.467  -1.796  -1.854  -0.007  0.023   0.015   0.646      -0.306     -1.508     0.017
H14   -2.032  -1.594  -1.043  -0.027  0.021   0.000   0.573      -0.269     -0.118     0.011
H15   -0.571  0.419   -0.891  0.047   -0.037  -0.021  -0.834     2.096      -1.210     0.046
H16   1.272   -1.334  0.743   0.015   -0.020  -0.020  -0.423     0.919      -0.502     0.007
H17   1.648   -0.783  -0.866  0.033   -0.031  0.002   -0.474     0.482      0.247      0.015
H18   1.108   1.086   1.518   -0.027  -0.009  -0.009  0.323      0.020      0.163      0.005
H19   2.730   0.640   0.807   0.005   -0.028  -0.020  0.492      -0.027     0.356      0.002

Sum of the work: 0.431 eV. Energy above the relaxed shape: 0.431 eV

**N[C@H]1CCC=C[C@H]1[C@@H]1CO1**

atom  x (Å)   y (Å)   z (Å)   dx (Å)  dy (Å)  dz (Å)  Fx (eV/Å)  Fy (eV/Å)  Fz (eV/Å)  work (eV)
N1    0.869   -0.825  -1.829  -0.064  0.036   0.155   0.415      -3.934     -4.200     0.410
C2    0.474   0.163   -1.033  -0.040  -0.067  0.078   0.270      5.171      1.077      0.137
C3    -0.897  0.702   -1.333  0.032   0.097   0.079   -2.228     -4.133     -3.540     0.376
C4    -1.275  2.038   -0.683  0.050   0.152   0.004   0.339      -9.113     -0.498     0.685
C5    -0.854  1.963   0.569   0.000   0.066   -0.168  4.542      -1.294     13.034     1.138
C6    -0.026  0.899   1.209   -0.075  -0.143  -0.011  -1.042     5.055      0.853      0.327
C7    0.721   -0.111  0.409   0.024   -0.074  0.014   1.242      0.987      0.927      0.015
C8    0.213   -1.436  0.752   0.055   -0.056  -0.067  -4.119     2.384      1.957      0.246
C9    0.732   -2.099  1.970   0.008   -0.004  0.010   1.923      3.833      -2.869     0.014
O10   0.945   -2.494  0.625   -0.065  0.021   0.002   3.748      -4.104     -0.990     0.166
H11   1.792   -1.150  -1.713  -0.076  0.012   0.025   1.222      0.050      0.310      0.042
H12   0.334   -1.685  -1.870  -0.010  -0.014  -0.045  -0.477     0.423      0.241      0.006
H13   1.050   1.085   -1.281  -0.087  -0.010  0.075   0.482      -0.496     0.176      0.012
H14   -1.568  -0.202  -1.082  0.019   0.010   0.019   0.118      1.613      0.416      -0.013
H15   -1.080  0.551   -2.561  -0.032  -0.165  -0.072  0.816      1.296      2.954      0.226
H16   -2.227  2.027   -0.702  0.182   0.009   0.013   -6.981     0.431      -0.241     0.635
H17   -0.977  2.654   -1.271  -0.071  -0.098  -0.063  3.875      8.153      -6.351     0.337
H18   -1.242  2.748   1.479   0.026   0.095   0.086   0.950      -2.004     -2.865     0.206
H19   0.299   1.090   2.378   -0.037  -0.013  0.114   -1.172     -0.625     -3.122     0.152
H20   1.870   -0.125  0.597   0.100   -0.067  -0.016  -1.787     0.263      -0.103     0.097
H21   -0.878  -1.521  0.497   0.006   0.051   -0.084  0.835      -0.209     0.355      0.018
H22   1.472   -1.710  2.629   -0.092  -0.052  0.142   1.359      0.827      -0.653     0.130
H23   0.245   -2.716  2.502   0.138   0.060   -0.029  -4.331     -4.574     3.130      0.481

Sum of the work: 5.843 eV. Energy above the relaxed shape: 5.635 eV

**FC(F)(F)O/C=C\COC(F)(F)F**

atom  x (Å)   y (Å)   z (Å)   dx (Å)  dy (Å)  dz (Å)  Fx (eV/Å)  Fy (eV/Å)  Fz (eV/Å)  work (eV)
F1    -2.255  -2.218  -1.940  0.020   -0.068  -0.046  1.360      0.615      2.106      0.056
C2    -2.090  -0.856  -2.008  0.133   -0.022  0.076   -7.033     -3.112     -5.446     0.640
F3    -2.003  -0.803  -3.387  -0.041  -0.168  -0.011  1.317      1.256      0.299      0.134
F4    -3.330  -0.378  -1.793  0.068   -0.064  0.010   0.515      0.322      0.752      -0.011
O5    -1.260  -0.190  -1.364  0.047   0.052   -0.077  2.217      0.598      2.770      0.039
C6    -0.012  -0.779  -1.323  -0.007  -0.094  0.123   -4.975     -3.235     -7.343     0.282
C7    0.866   -0.385  -0.594  -0.079  -0.110  0.023   10.594     4.917      6.220      0.617
C8    0.753   0.638   0.548   0.036   -0.016  0.027   -2.698     -0.447     -0.963     0.058
O9    1.292   -0.020  1.771   -0.035  -0.064  0.094   -0.128     2.521      -4.400     0.285
C10   1.320   0.927   2.687   0.015   0.130   -0.095  1.507      -3.824     4.479      0.450
F11   2.134   2.083   2.575   0.162   0.134   -0.058  -2.569     -3.105     0.125      0.420
F12   1.795   0.020   3.735   -0.073  -0.096  -0.027  0.529      3.060      -0.480     0.160
F13   0.082   1.121   3.089   0.019   -0.004  -0.067  -0.004     2.518      -0.015     0.005
H14   0.165   -1.438  -2.197  -0.005  -0.093  0.084   -0.138     0.423      0.778      -0.013
H15   2.049   -0.466  -0.880  0.100   0.164   -0.091  -3.203     -0.896     0.778      0.269
H16   -0.386  0.990   0.627   -0.043  0.184   -0.079  2.315      -1.133     0.478      0.173
H17   1.276   1.579   0.361   0.080   -0.038  0.021   0.395      -0.480     -0.139     -0.023

Sum of the work: 3.540 eV. Energy above the relaxed shape: 3.523 eV

**CC#CN(C)C**

atom  x (Å)   y (Å)   z (Å)   dx (Å)  dy (Å)  dz (Å)  Fx (eV/Å)  Fy (eV/Å)  Fz (eV/Å)  work (eV)
C1    -1.001  1.229   -2.610  -0.036  0.013   -0.026  2.219      1.117      0.917      0.045
C2    -0.373  0.695   -1.390  0.017   -0.004  -0.045  1.500      -1.331     3.953      0.074
C3    0.129   0.290   -0.307  0.013   -0.003  0.018   -1.882     1.656      -3.713     0.048
N4    0.678   -0.144  0.857   -0.018  0.005   0.038   0.579      -0.172     -1.611     0.036
C5    -0.032  0.224   2.042   0.001   0.006   0.017   -0.330     -0.732     0.037      0.002
C6    1.054   -1.540  0.779   -0.010  0.019   -0.008  0.208      -0.502     1.879      0.013
H7    -1.382  2.238   -2.399  0.006   0.032   0.021   0.013      -0.379     -0.247     0.009
H8    -1.745  0.590   -2.943  0.014   0.020   0.012   -1.524     -0.997     -0.703     0.025
H9    -0.204  1.291   -3.365  0.002   -0.013  -0.006  -0.442     0.172      -0.035     0.001
H10   -0.969  -0.349  2.099   0.016   -0.030  -0.008  -0.068     0.376      0.244      0.007
H11   -0.180  1.279   2.021   0.051   -0.007  0.008   -0.444     0.662      0.074      0.013
H12   0.586   -0.015  2.887   0.005   0.004   -0.006  0.214      -0.158     0.496      0.001
H13   1.670   -1.756  1.685   -0.001  0.026   0.023   -0.373     -0.028     -0.711     0.008
H14   1.623   -1.768  -0.092  -0.023  -0.011  0.017   0.481      0.181      -0.645     0.012
H15   0.197   -2.224  0.786   0.014   -0.013  -0.004  -0.151     0.136      0.066      0.002

Sum of the work: 0.297 eV. Energy above the relaxed shape: 0.302 eV